Calculated conformers (isolated molecules, atoms numbered as in the SMILES, hydrogens last, ±0.1 kcal/mol)

**O=C[C@@]1(Cl)C[C@H]1/C=N\O**

conformer,shape,relative energy (kcal/mol)
1,O1-C2-C3-Cl4 -167°; C5-C6-C7-N8 -157°; C7-N8-O9-H15 179°,0.00
2,O1-C2-C3-Cl4 -170°; C5-C6-C7-N8 146°; C7-N8-O9-H15 180°,0.46
3,O1-C2-C3-Cl4 -1°; C5-C6-C7-N8 150°; C7-N8-O9-H15 -179°,2.76

15
O=C[C@@]1(Cl)C[C@H]1/C=N\O conformer 1, 0.00 kcal/mol
O -0.442 -2.447 -0.245
C -1.276 -1.586 -0.379
C -1.201 -0.275 0.329
Cl -2.690 0.644 0.237
C -0.361 -0.163 1.559
C 0.103 0.522 0.306
C 1.276 0.008 -0.421
N 2.020 0.683 -1.210
O 1.571 2.004 -1.345
H -2.147 -1.712 -1.039
H 0.151 -1.072 1.843
H -0.746 0.453 2.356
H -0.054 1.587 0.246
H 1.575 -1.023 -0.294
H 2.220 2.376 -1.945

15
O=C[C@@]1(Cl)C[C@H]1/C=N\O conformer 2, 0.46 kcal/mol
O -1.381 0.285 -1.670
C -0.334 -0.314 -1.656
C 0.793 0.084 -0.768
Cl 2.290 -0.755 -1.107
C 0.849 1.495 -0.256
C 0.478 0.396 0.684
C -0.909 0.252 1.184
N -1.472 -0.864 1.440
O -0.618 -1.927 1.120
H -0.151 -1.197 -2.285
H 1.828 1.937 -0.167
H 0.050 2.134 -0.608
H 1.247 0.041 1.358
H -1.520 1.124 1.374
H -1.148 -2.692 1.356

15
O=C[C@@]1(Cl)C[C@H]1/C=N\O conformer 3, 2.76 kcal/mol
O 2.352 -1.428 0.674
C 1.569 -0.524 0.572
C 0.132 -0.591 0.946
Cl -0.407 -2.127 1.559
C -0.496 0.662 1.509
C -0.858 0.222 0.131
C -0.406 1.000 -1.047
N -0.163 0.505 -2.199
O -0.338 -0.879 -2.183
H 1.873 0.467 0.187
H -1.209 0.517 2.305
H 0.153 1.523 1.606
H -1.802 -0.290 0.005
H -0.281 2.073 -0.983
H -0.116 -1.130 -3.083

**C#C[C@@H]1[C@@H](Cl)[C@@H](C(=O)OC)C[C@]1(O)[C@H](CO)/N=C/N1CCCC1**

conformer,shape,relative energy (kcal/mol)
1,C4-C6-C7-O8 78°; C6-C7-O9-C10 177°; C11-C12-O13-H33 52°; C11-C12-C14-C15 65°; C12-C14-C15-O16 73°; hydrogen bond O13-H···O8 2.03 Å; hydrogen bond O16-H···O13 1.94 Å,0.00
2,C4-C6-C7-O8 76°; C6-C7-O9-C10 177°; C11-C12-O13-H33 52°; C11-C12-C14-C15 64°; C12-C14-C15-O16 71°; hydrogen bond O13-H···O8 2.02 Å; hydrogen bond O16-H···O13 1.92 Å,0.01
3,C4-C6-C7-O8 125°; C6-C7-O9-C10 179°; C11-C12-O13-H33 53°; C11-C12-C14-C15 75°; C12-C14-C15-O16 78°; hydrogen bond O16-H···O13 1.96 Å,5.29
4,C4-C6-C7-O8 -110°; C6-C7-O9-C10 -178°; C11-C12-O13-H33 54°; C11-C12-C14-C15 64°; C12-C14-C15-O16 171°,5.54
5,C4-C6-C7-O8 -115°; C6-C7-O9-C10 -176°; C11-C12-O13-H33 -174°; C11-C12-C14-C15 -63°; C12-C14-C15-O16 -75°; hydrogen bond O16-H···N17 2.19 Å,7.68

**C#C[C@@H]1[C@H](Cl)[C@@H](C(=O)OC)C[C@@]1(O)[C@@H](CO)/N=C\N1CCCC1**

conformer,shape,relative energy (kcal/mol)
1,C4-C6-C7-O8 111°; C6-C7-O9-C10 178°; C11-C12-O13-H33 -153°; C11-C12-C14-C15 -61°; C12-C14-C15-O16 -70°; hydrogen bond O16-H···O13 2.00 Å,0.00
2,C4-C6-C7-O8 29°; C6-C7-O9-C10 -177°; C11-C12-O13-H33 -170°; C11-C12-C14-C15 76°; C12-C14-C15-O16 -175°,2.95
3,C4-C6-C7-O8 -145°; C6-C7-O9-C10 178°; C11-C12-O13-H33 82°; C11-C12-C14-C15 169°; C12-C14-C15-O16 63°; hydrogen bond O13-H···N17 2.06 Å; hydrogen bond O16-H···O13 2.23 Å,3.55
4,C4-C6-C7-O8 123°; C6-C7-O9-C10 -180°; C11-C12-O13-H33 53°; C11-C12-C14-C15 -63°; C12-C14-C15-O16 -180°,4.12
5,C4-C6-C7-O8 33°; C6-C7-O9-C10 -178°; C11-C12-O13-H33 170°; C11-C12-C14-C15 79°; C12-C14-C15-O16 -167°; hydrogen bond O13-H···N17 2.09 Å,4.61

**C#C[C@@H]1[C@H](Cl)[C@@H](C(=O)OC)C[C@@]1(O)[C@H](CO)/N=C/N1CCCC1**

conformer,shape,relative energy (kcal/mol)
1,C4-C6-C7-O8 58°; C6-C7-O9-C10 179°; C11-C12-O13-H33 -78°; C11-C12-C14-C15 -179°; C12-C14-C15-O16 -81°; hydrogen bond O16-H···N17 2.13 Å,0.00
2,C4-C6-C7-O8 35°; C6-C7-O9-C10 -178°; C11-C12-O13-H33 163°; C11-C12-C14-C15 173°; C12-C14-C15-O16 49°; hydrogen bond O13-H···O16 1.92 Å,2.37
3,C4-C6-C7-O8 40°; C6-C7-O9-C10 -178°; C11-C12-O13-H33 163°; C11-C12-C14-C15 172°; C12-C14-C15-O16 51°; hydrogen bond O13-H···O16 1.93 Å,2.40
4,C4-C6-C7-O8 47°; C6-C7-O9-C10 -179°; C11-C12-O13-H33 178°; C11-C12-C14-C15 -50°; C12-C14-C15-O16 -59°; hydrogen bond O13-H···N17 2.22 Å; hydrogen bond O16-H···O13 1.96 Å,3.97
5,C4-C6-C7-O8 32°; C6-C7-O9-C10 -177°; C11-C12-O13-H33 168°; C11-C12-C14-C15 -51°; C12-C14-C15-O16 -55°; hydrogen bond O13-H···N17 2.04 Å; hydrogen bond O16-H···O13 1.97 Å,4.00

**CC(=O)NCOC(=O)[C@@H](O)OC(C)=O**

conformer,shape,relative energy (kcal/mol)
1,C1-C2-N4-C5 -165°; C2-N4-C5-O6 75°; N4-C5-O6-C7 66°; C5-O6-C7-O8 9°; O6-C7-C9-O10 12°,0.00
2,C1-C2-N4-C5 177°; C2-N4-C5-O6 -89°; N4-C5-O6-C7 -67°; C5-O6-C7-O8 -1°; O6-C7-C9-O10 163°; hydrogen bond O10-H···O8 2.16 Å,1.19
3,C1-C2-N4-C5 -174°; C2-N4-C5-O6 90°; N4-C5-O6-C7 69°; C5-O6-C7-O8 -3°; O6-C7-C9-O10 167°; hydrogen bond O10-H···O14 2.21 Å,2.78
4,C1-C2-N4-C5 17°; C2-N4-C5-O6 78°; N4-C5-O6-C7 -167°; C5-O6-C7-O8 -6°; O6-C7-C9-O10 -171°; hydrogen bond O10-H···O8 2.17 Å,3.22
5,C1-C2-N4-C5 -18°; C2-N4-C5-O6 -69°; N4-C5-O6-C7 -71°; C5-O6-C7-O8 -7°; O6-C7-C9-O10 162°; hydrogen bond O10-H···O8 2.21 Å,3.25

**C/C=N/COC**

conformer,shape,relative energy (kcal/mol)
1,C2-N3-C4-O5 -8°; N3-C4-O5-C6 -84°,0.00
2,C2-N3-C4-O5 1°; N3-C4-O5-C6 -179°,0.06
3,C2-N3-C4-O5 -128°; N3-C4-O5-C6 -69°,0.58
4,C2-N3-C4-O5 179°; N3-C4-O5-C6 180°,3.87

15
C/C=N/COC conformer 1, 0.00 kcal/mol
C 2.037 -0.907 -1.230
C 0.953 -0.133 -0.558
N -0.140 0.119 -1.149
C -1.143 0.899 -0.453
O -0.908 1.179 0.905
C -1.316 0.125 1.755
H 2.951 -0.313 -1.274
H 2.270 -1.807 -0.659
H 1.736 -1.185 -2.235
H 1.139 0.216 0.460
H -1.213 1.859 -0.962
H -2.096 0.375 -0.567
H -2.392 -0.048 1.665
H -1.086 0.427 2.772
H -0.792 -0.807 1.530

15
C/C=N/COC conformer 2, 0.06 kcal/mol
C -0.907 2.121 -1.735
C -0.490 1.073 -0.759
N 0.224 0.089 -1.126
C 0.602 -0.895 -0.156
O 0.100 -0.645 1.136
C 0.523 -1.634 2.045
H -1.995 2.175 -1.788
H -0.555 3.101 -1.410
H -0.507 1.901 -2.721
H -0.818 1.183 0.274
H 0.242 -1.868 -0.512
H 1.697 -0.933 -0.129
H 0.178 -2.627 1.740
H 0.094 -1.390 3.012
H 1.613 -1.653 2.130

15
C/C=N/COC conformer 3, 0.58 kcal/mol
C 1.977 0.360 -1.803
C 0.686 -0.207 -1.317
N 0.317 -0.107 -0.108
C -0.956 -0.714 0.231
O -1.789 0.192 0.891
C -1.317 0.516 2.185
H 1.796 1.060 -2.619
H 2.492 0.867 -0.993
H 2.613 -0.434 -2.196
H 0.061 -0.720 -2.058
H -0.749 -1.576 0.876
H -1.505 -1.046 -0.656
H -1.224 -0.386 2.796
H -2.052 1.179 2.631
H -0.349 1.014 2.138

15
C/C=N/COC conformer 4, 3.87 kcal/mol
C 0.062 -3.011 -0.162
C 0.280 -1.596 0.253
N -0.240 -0.628 -0.379
C 0.042 0.693 0.127
O -0.593 1.616 -0.711
C -0.363 2.934 -0.274
H -0.407 -3.574 0.647
H -0.572 -3.046 -1.043
H 1.015 -3.495 -0.378
H 0.912 -1.434 1.137
H 1.125 0.880 0.134
H -0.337 0.799 1.153
H -0.752 3.094 0.736
H -0.878 3.595 -0.964
H 0.706 3.174 -0.278